Isomers, computed (isolated molecules, 298.15 K)

C8H15NOSi (±2 kJ/mol)

| isomer | relative enthalpy (kJ/mol) |
| --- | --- |
| CCc1cc([Si](C)(C)C)no1 | 57.5 |
| C[Si](C)(C)[C@H]1CC[C@@H](C#N)O1 | 17.6 |
| C[Si](C)(C)c1ccc(CN)o1 | 0.0 |

C17H25NS4 (±1.3 kJ/mol)

| isomer | relative enthalpy (kJ/mol) |
| --- | --- |
| CC[C@]12S[C@H](S)NC[C@@H]1CC[C@@H]2Cc1ccc(S)cc1SC | 32.6 |
| CC[C@]12S[C@H](S)NC[C@@H]1CC[C@H]2Cc1ccc(S)cc1SC | 28.0 |
| CC[C@]12S[C@@H](S)NC[C@H]1CC[C@H]2Cc1ccc(S)cc1SC | 12.0 |
| CC[C@]12S[C@H](S)NC[C@H]1CC[C@@H]2Cc1ccc(S)cc1SC | 0.0 |

C11H12O2 (±1 kJ/mol)

| isomer | relative enthalpy (kJ/mol) |
| --- | --- |
| Cc1ccc([C@H]2C[C@H]2C(=O)O)cc1 | 6.8 |
| Cc1ccc([C@H]2C[C@@H]2C(=O)O)cc1 | 0.0 |

C13H14O2 (±1 kJ/mol)

| isomer | relative enthalpy (kJ/mol) |
| --- | --- |
| CC(=O)/C=C\C(=O)Cc1ccc(C)cc1 | 15.1 |
| CC(=O)/C=C/C(=O)Cc1ccc(C)cc1 | 0.0 |

C13H18NO2PS (±3 kJ/mol)

| isomer | relative enthalpy (kJ/mol) |
| --- | --- |
| CO[C@H]1CCc2c(S)cc(/C=N/O)c(P(C)C)c21 | 250.8 |
| CP(C)c1ccccc1NC(=O)[C@H]1SCC[C@@H]1O | 0.0 |

C8H7F2NOS (±1 kJ/mol)

| isomer | relative enthalpy (kJ/mol) |
| --- | --- |
| O=C(CC(F)F)/N=C\c1cccs1 | 12.9 |
| O=C(CC(F)F)/N=C/c1cccs1 | 0.0 |